## Bond strengths (calculated, isolated molecules, 298.15 K, machine-learned potential, ±0.5 kcal/mol)

### O=Cc1cc2cccc(S)c2[nH]1

| bond | radicals formed | bond dissociation enthalpy (kcal/mol) |
| --- | --- | --- |
| S-H | O=Cc1cc2cccc([S])c2[nH]1 + [H] | 77.2 |
| C-S | O=Cc1cc2ccc[c]c2[nH]1 + [SH] | 90.0 |
| C-H | O=[C]c1cc2cccc(S)c2[nH]1 + [H] | 92.5 |
| N-H | O=CC1=Cc2cccc(S)c2[N]1 + [H] | 92.9 |
| C-C | [CH]=O + Sc1cccc2c[c][nH]c12 | 108.4 |
| C-H | O=Cc1cc2c[c]cc(S)c2[nH]1 + [H] | 113.3 |
| C-H | O=Cc1cc2[c]ccc(S)c2[nH]1 + [H] | 113.6 |
| C-H | O=Cc1cc2cc[c]c(S)c2[nH]1 + [H] | 113.9 |
| C-H | O=Cc1[c]c2cccc(S)c2[nH]1 + [H] | 120.1 |

### CC(=O)C1Sc2onc(N(O)C=NO)c2C1(C(F)(F)F)C(F)(F)F

| bond | radicals formed | bond dissociation enthalpy (kcal/mol) |
| --- | --- | --- |
| N-O | CC(=O)C1Sc2onc([N]C=NO)c2C1(C(F)(F)F)C(F)(F)F + [OH] | 43.6 |
| N-O | CC(=O)C1Sc2onc(N(O)C=[N])c2C1(C(F)(F)F)C(F)(F)F + [OH] | 65.1 |
| C-C | C[C]=O + ON=CN(O)c1noc2c1C(C(F)(F)F)(C(F)(F)F)[CH]S2 | 68.4 |
| C-N | CC(=O)C1Sc2onc([N]O)c2C1(C(F)(F)F)C(F)(F)F + [CH]=NO | 73.3 |
| C-C | CC(=O)C1Sc2onc(N(O)C=NO)c2[C]1C(F)(F)F + F[C](F)F | 73.3 |
| O-H | CC(=O)C1Sc2onc(N([O])C=NO)c2C1(C(F)(F)F)C(F)(F)F + [H] | 77.1 |
| C-N | CC(=O)C1Sc2on[c]c2C1(C(F)(F)F)C(F)(F)F + O[N]C=NO | 78.1 |
| C-H | CC(=O)[C]1Sc2onc(N(O)C=NO)c2C1(C(F)(F)F)C(F)(F)F + [H] | 84.5 |
| C-C | [CH3] + O=[C]C1Sc2onc(N(O)C=NO)c2C1(C(F)(F)F)C(F)(F)F | 85.3 |
| O-H | CC(=O)C1Sc2onc(N(O)C=N[O])c2C1(C(F)(F)F)C(F)(F)F + [H] | 87.0 |
| C-H | [CH2]C(=O)C1Sc2onc(N(O)C=NO)c2C1(C(F)(F)F)C(F)(F)F + [H] | 95.8 |
| C-H | CC(=O)C1Sc2onc(N(O)[C]=NO)c2C1(C(F)(F)F)C(F)(F)F + [H] | 108.4 |
| C-F | CC(=O)C1Sc2onc(N(O)C=NO)c2C1([C](F)F)C(F)(F)F + [F] | 122.7 |

### COC(=S)CC(C)=O

| bond | radicals formed | bond dissociation enthalpy (kcal/mol) |
| --- | --- | --- |
| C-O | [CH3] + CC(=O)CC([O])=S | 63.3 |
| C-C | [CH2]C(=S)OC + C[C]=O | 71.5 |
| C-C | CO[C]=S + [CH2]C(C)=O | 82.6 |
| C-C | COC(=S)C[C]=O + [CH3] | 84.6 |
| C-H | COC(=S)[CH]C(C)=O + [H] | 89.8 |
| C-O | C[O] + CC(=O)C[C]=S | 95.3 |
| C-H | [CH2]C(=O)CC(=S)OC + [H] | 96.6 |
| C-H | [CH2]OC(=S)CC(C)=O + [H] | 99.6 |

### C=C(C=CN(C)C)c1ccco1

| bond | radicals formed | bond dissociation enthalpy (kcal/mol) |
| --- | --- | --- |
| C-N | C=C(C=C[N]C)c1ccco1 + [CH3] | 64.2 |
| C-H | [CH2]N(C)C=CC(=C)c1ccco1 + [H] | 90.8 |
| C-N | [CH]=CC(=C)c1ccco1 + C[N]C | 96.0 |
| C-H | C=C([C]=CN(C)C)c1ccco1 + [H] | 104.2 |
| C-H | C=C(C=[C]N(C)C)c1ccco1 + [H] | 105.8 |
| C-C | C=[C]c1ccco1 + [CH]=CN(C)C | 109.4 |
| C-H | [CH]=C(C=CN(C)C)c1ccco1 + [H] | 113.3 |
| C-C | C=[C]C=CN(C)C + [c]1ccco1 | 115.2 |
| C-H | C=C(C=CN(C)C)c1[c]cco1 + [H] | 118.9 |
| C-H | C=C(C=CN(C)C)c1cc[c]o1 + [H] | 119.5 |
| C-H | C=C(C=CN(C)C)c1c[c]co1 + [H] | 119.7 |